# Computed reaction thermochemistry (isolated molecules, 298.15 K, ±3 kJ/mol)

reaction: type | heat of reaction (kJ/mol) | ΔG (kJ/mol) | log10 K
- CN=C(CO)CS(C)(=O)=O + O -> CS(=O)(=O)CC(=O)CO + CN: reverse of the imine formation with methylamine | 12.5 | 6.6 | -1.2
- CS(=O)(=O)CC(O)(C#N)CO -> CS(=O)(=O)CC(=O)CO + C#N: reverse of the addition of hydrogen cyanide to the carbonyl group | 51.7 | 2.3 | -0.4
- CS(=O)(=O)CC(O)(O)CO -> CS(=O)(=O)CC(=O)CO + O: reverse of the hydration of the carbonyl group | 41.9 | -9.0 | 1.6
- COC(O)(CO)CS(C)(=O)=O -> CS(=O)(=O)CC(=O)CO + CO: reverse of the addition of methanol to the carbonyl group | 51.6 | -4.7 | 0.8
- CS(=O)C(O)C(=O)Cc1ccc(C(F)(F)F)cc1Cl + Cl -> CS(=O)C(O)C(=O)Cc1ccc(C(F)(F)F)cc1 + ClCl: reverse of the chlorination of the aromatic ring | 117.3 | 113.9 | -20.0
- CN=C(Cc1ccc(C(F)(F)F)cc1)C(O)S(C)=O + O -> CS(=O)C(O)C(=O)Cc1ccc(C(F)(F)F)cc1 + CN: reverse of the imine formation with methylamine | 13.8 | 9.5 | -1.7
- CS(=O)C(O)C(=O)Cc1ccc(C(F)(F)F)cc1[N+](=O)[O-] + O -> CS(=O)C(O)C(=O)Cc1ccc(C(F)(F)F)cc1 + O[N+](=O)[O-]: reverse of the nitration of the aromatic ring with nitric acid | 110.0 | 101.7 | -17.8
- CS(=O)C(O)C(Cc1ccc(C(F)(F)F)cc1)=NO + O -> CS(=O)C(O)C(=O)Cc1ccc(C(F)(F)F)cc1 + NO: reverse of the oxime formation | 46.8 | 37.3 | -6.5
- CC(=O)CS(C)=O + NC(=O)CO -> CS(=O)CC(=O)C(O)C(N)=O + C: reverse of the exchange of groups with methane | -30.9 | -15.6 | 2.7
- CC(=O)C(O)C(N)=O + CS(C)=O -> CS(=O)CC(=O)C(O)C(N)=O + C: reverse of the exchange of groups with methane | -8.0 | 4.9 | -0.9
- NC(=O)C(O)C(=O)CS(=O)CCl + Cl -> CS(=O)CC(=O)C(O)C(N)=O + ClCl: reverse of the chlorination of a saturated carbon | 97.3 | 95.1 | -16.7
- COC(O)(CS(C)=O)C(O)C(N)=O -> CS(=O)CC(=O)C(O)C(N)=O + CO: reverse of the addition of methanol to the carbonyl group | 59.2 | 0.5 | -0.1